Reaction enthalpies from bond strengths (computed, isolated molecules, 298.15 K, bond dissociation enthalpies in kJ/mol, ±2 kJ/mol)

CS(=O)(=O)c1cscc1C#N + chloromethane, CCl → acetonitrile, CC#N + CS(=O)(=O)c1cscc1Cl: ΔH -5.6 kJ/mol
  broken: C-C in CS(=O)(=O)c1cscc1C#N 564.3, C-Cl in chloromethane, CCl 349.7
  formed: C-C in acetonitrile, CC#N 511.7, C-Cl in CS(=O)(=O)c1cscc1Cl 407.9

CS(=O)(=O)c1cscc1CO + chloromethane, CCl → methane, C + CS(=O)(=O)c1csc(Cl)c1CO: ΔH -2.7 kJ/mol
  broken: H-C in CS(=O)(=O)c1cscc1CO 494.5, C-Cl in chloromethane, CCl 349.7
  formed: H-C in methane, C 438.0, C-Cl in CS(=O)(=O)c1csc(Cl)c1CO 408.9

CS(=O)(=O)c1cscc1O + water, O → hydrogen peroxide, OO + CS(=O)(=O)c1ccsc1: ΔH 285.4 kJ/mol
  broken: O-C in CS(=O)(=O)c1cscc1O 489.0, O-H in water, O 496.4
  formed: O-O in hydrogen peroxide, OO 209.5, C-H in CS(=O)(=O)c1ccsc1 490.5

CSc1cscc1C + hydrogen fluoride, F → CSc1cscc1F + methane, C: ΔH 54.9 kJ/mol
  broken: C-C in CSc1cscc1C 448.7, F-H in hydrogen fluoride, F 570.3
  formed: C-F in CSc1cscc1F 526.1, C-H in methane, C 438.0